**Geometry of C=C[C@@H](F)O/C=C/OC(C)=O, C7H9FO3, computed (isolated molecules, Å, at the energy minimum)**

Rotational constants (GHz): 3.510, 0.421, 0.389

20
C=C[C@@H](F)O/C=C/OC(C)=O C7H9FO3
C -2.9460 -3.1647 1.0120
C -2.8139 -1.8503 0.8725
C -1.5219 -1.1858 0.5322
F -0.5586 -2.1259 0.2369
O -1.7348 -0.3663 -0.5679
C -0.7501 0.5354 -0.8655
C 0.4916 0.5272 -0.3897
O 1.3307 1.5443 -0.8159
C 2.5384 1.6286 -0.1994
C 3.3577 2.7213 -0.8119
O 2.8792 0.9060 0.6959
H -2.1062 -3.8276 0.8697
H -3.9003 -3.5991 1.2688
H -3.6477 -1.1759 1.0129
H -1.1230 -0.5902 1.3590
H -1.0883 1.2846 -1.5637
H 0.9257 -0.2004 0.2740
H 4.2247 2.9103 -0.1899
H 3.6812 2.4061 -1.8026
H 2.7615 3.6224 -0.9274